**Heats of reaction, calculated (isolated molecules, 298.15 K, machine-learned potential, ±0.03 eV)**

{"reaction": "C1NC2CCSC2N1 + ClCl = ClC1CC2NCNC2S1 + Cl", "reaction_enthalpy_ev": -1.191, "gibbs_energy_of_reaction_ev": -1.170}
{"reaction": "C1NC2CCSC2N1 + OO = O=S1CCC2NCNC21 + O", "reaction_enthalpy_ev": -2.088, "gibbs_energy_of_reaction_ev": -2.039}
{"reaction": "C1NC2CNC2CS1 + ClCl = ClC1NC2CNC2CS1 + Cl", "reaction_enthalpy_ev": -1.365, "gibbs_energy_of_reaction_ev": -1.361}
{"reaction": "C1NC2CNC2CS1 + OO = O=S1CNC2CNC2C1 + O", "reaction_enthalpy_ev": -2.276, "gibbs_energy_of_reaction_ev": -2.207}
{"reaction": "C1NC2CNCC2CS1 + OO = O=S1CNC2CNCC2C1 + O", "reaction_enthalpy_ev": -2.301, "gibbs_energy_of_reaction_ev": -2.231}
{"reaction": "C1NC2CNCC2CS1 + ClCl = ClC1NC2CNCC2CS1 + Cl", "reaction_enthalpy_ev": -1.412, "gibbs_energy_of_reaction_ev": -1.379}
{"reaction": "C1NC2CNCC2O1 + ClCl = ClC12CNCC1NCO2 + Cl", "reaction_enthalpy_ev": -1.522, "gibbs_energy_of_reaction_ev": -1.495}
{"reaction": "C1NC2CNCC2O1 + ClCl = ClC1NCC2OCNC12 + Cl", "reaction_enthalpy_ev": -1.583, "gibbs_energy_of_reaction_ev": -1.569}